## Deprotonation enthalpies (computed, isolated molecules, 298.15 K, from a machine-learned potential, ±0.02 eV)

### C#CC=Cc1cccc(CCl)c1

| ion formed | atom | deprotonation enthalpy (eV) |
| --- | --- | --- |
| [C-]#CC=Cc1cccc(CCl)c1 | C | 15.771 |

### C#CCC=Cc1cccc(Br)c1

| ion formed | atom | deprotonation enthalpy (eV) |
| --- | --- | --- |
| [C-]#CCC=Cc1cccc(Br)c1 | C | 16.193 |

### C#CCC=Cc1cccc(C(N)=O)c1

| ion formed | atom | deprotonation enthalpy (eV) |
| --- | --- | --- |
| C#CCC=Cc1cccc(C([NH-])=O)c1 | N | 15.287 |
| [C-]#CCC=Cc1cccc(C(N)=O)c1 | C | 15.686 |

### C#CCC=Cc1cccc(C2CC2)c1

| ion formed | atom | deprotonation enthalpy (eV) |
| --- | --- | --- |
| [C-]#CCC=Cc1cccc(C2CC2)c1 | C | 16.227 |

### C#CCC=Cc1cccc(C=C)c1

| ion formed | atom | deprotonation enthalpy (eV) |
| --- | --- | --- |
| [C-]#CCC=Cc1cccc(C=C)c1 | C | 16.210 |

### C#CCC=Cc1cccc(CN)c1

| ion formed | atom | deprotonation enthalpy (eV) |
| --- | --- | --- |
| [C-]#CCC=Cc1cccc(CN)c1 | C | 16.114 |
| C#CCC=Cc1cccc(C[NH-])c1 | N | 16.850 |

### C#CCC=Cc1cccc(N(C)C)c1

| ion formed | atom | deprotonation enthalpy (eV) |
| --- | --- | --- |
| [C-]#CCC=Cc1cccc(N(C)C)c1 | C | 16.214 |

### C#CCc1cccc(C=CC(F)(F)F)c1

| ion formed | atom | deprotonation enthalpy (eV) |
| --- | --- | --- |
| [C-]#CCc1cccc(C=CC(F)(F)F)c1 | C | 16.050 |